# Calculated reaction energies (gas phase, 298.15 K, ±0.7 kcal/mol)

| reaction | reaction enthalpy (kcal/mol) | ΔG (kcal/mol) |
| --- | --- | --- |
| CN(C)c1cccnc1O + ClCl ⇌ CN(C)c1c(Cl)ccnc1O + Cl | -28.3 | -27.9 |
| CN(C)c1cccnc1O + O[N+](=O)[O-] ⇌ CN(C)c1c([N+](=O)[O-])ccnc1O + O | -24.7 | -23.3 |
| CN(C)c1cccnc1O + ClCl ⇌ CN(C)c1ccc(Cl)nc1O + Cl | -30.5 | -30.1 |
| CN(C)c1cccnc1O + ClCl ⇌ CN(CCl)c1cccnc1O + Cl | -35.2 | -34.6 |
| CN(C)c1cccnc1O + O[N+](=O)[O-] ⇌ CN(C)c1cc([N+](=O)[O-])cnc1O + O | -31.5 | -30.1 |
| CN(C)c1cccnc1S + ClCl ⇌ CN(CCl)c1cccnc1S + Cl | -33.6 | -33.2 |
| CN(C)c1cccnc1S + O[N+](=O)[O-] ⇌ CN(C)c1ccc([N+](=O)[O-])nc1S + O | -29.3 | -28.0 |
| CN(C)c1cccnc1S + ClCl ⇌ CN(C)c1ccc(Cl)nc1S + Cl | -30.4 | -29.9 |
| CN(C)c1cccnc1S + O[N+](=O)[O-] ⇌ CN(C)c1c([N+](=O)[O-])ccnc1S + O | -24.2 | -22.9 |
| CN(C)c1cccnc1S + ClCl ⇌ CN(C)c1cc(Cl)cnc1S + Cl | -28.5 | -28.1 |
| CN(C)c1ncccc1Br + ClCl ⇌ CN(C)c1nccc(Cl)c1Br + Cl | -27.3 | -26.8 |
| CN(C)c1ncccc1Br + Cl ⇌ CN(C)c1ncccc1Cl + Br | 1.0 | 1.0 |
| CN(C)c1ncccc1Br + ClCl ⇌ CN(CCl)c1ncccc1Br + Cl | -32.5 | -31.8 |
| CN(C)c1ncccc1Br + ClCl ⇌ CN(C)c1nc(Cl)ccc1Br + Cl | -30.7 | -30.3 |
| CN(C)c1ncccc1Br + O[N+](=O)[O-] ⇌ CN(C)c1nccc([N+](=O)[O-])c1Br + O | -22.4 | -21.3 |
| CN(C)c1ncccc1Br + O[N+](=O)[O-] ⇌ CN(C)c1nc([N+](=O)[O-])ccc1Br + O | -29.1 | -28.0 |
| CN(C)c1ncccc1C#N + C ⇌ C#N + Cc1cccnc1N(C)C | 9.6 | 9.8 |
| CN(C)c1ncccc1C#N + ClCl ⇌ CN(C)c1nccc(Cl)c1C#N + Cl | -28.0 | -27.4 |
| CN(C)c1ncccc1C#N + O[N+](=O)[O-] ⇌ CN(C)c1nccc([N+](=O)[O-])c1C#N + O | -22.2 | -20.6 |
| CN(C)c1ncccc1C#N + ClCl ⇌ CN(C)c1ncc(Cl)cc1C#N + Cl | -27.3 | -26.9 |
| CN(C)c1ncccc1C#N + O[N+](=O)[O-] ⇌ CN(C)c1nc([N+](=O)[O-])ccc1C#N + O | -28.7 | -27.4 |
| CN(C)c1ncccc1C#N + ClCl ⇌ CN(CCl)c1ncccc1C#N + Cl | -31.4 | -30.4 |
| CN(C)c1ncccc1C#N + O ⇌ CN(C)c1ncccc1C(N)=O | -18.6 | -6.2 |
| CN(C)c1ncccc1C1CC1 + O[N+](=O)[O-] ⇌ CN(C)c1nc([N+](=O)[O-])ccc1C1CC1 + O | -30.7 | -29.5 |
| CN(C)c1ncccc1C1CC1 + [H][H] ⇌ CC(C)c1cccnc1N(C)C | -35.8 | -27.9 |
| CN(C)c1ncccc1C1CC1 + ClCl ⇌ CN(C)c1ncccc1C1(Cl)CC1 + Cl | -28.8 | -28.1 |
| CN(C)c1ncccc1C1CC1 + [H][H] ⇌ CCCc1cccnc1N(C)C | -35.1 | -27.7 |
| CN(C)c1ncccc1C1CC1 + O[N+](=O)[O-] ⇌ CN(C)c1nccc([N+](=O)[O-])c1C1CC1 + O | -26.9 | -25.6 |
| CN(C)c1ncccc1C1CC1 + ClCl ⇌ CN(C)c1nccc(Cl)c1C1CC1 + Cl | -28.9 | -28.3 |
| CN(C)c1ncccc1C1CC1 + ClCl ⇌ CN(C)c1nc(Cl)ccc1C1CC1 + Cl | -31.4 | -30.9 |
| CN(C)c1ncccc1C1CC1 + ClCl ⇌ CN(C)c1ncccc1C1CC1Cl + Cl | -28.7 | -28.2 |
| CN(C)c1ncccc1C=O + CN ⇌ CN=Cc1cccnc1N(C)C + O | -5.5 | -4.4 |
| CN(C)c1ncccc1C=O + ClCl ⇌ CN(C)c1ncc(Cl)cc1C=O + Cl | -27.7 | -27.3 |
| CN(C)c1ncccc1C=O + ClCl ⇌ CN(CCl)c1ncccc1C=O + Cl | -30.7 | -30.2 |
| CN(C)c1ncccc1C=O + OO ⇌ CN(C)c1ncccc1C(=O)O + O | -87.9 | -86.1 |
| CN(C)c1ncccc1C=O + C#N ⇌ CN(C)c1ncccc1C(O)C#N | -11.6 | -0.2 |
| CN(C)c1ncccc1C=O + O[N+](=O)[O-] ⇌ CN(C)c1nccc([N+](=O)[O-])c1C=O + O | -21.4 | -20.6 |
| CN(C)c1ncccc1C=O + NO ⇌ CN(C)c1ncccc1C=NO + O | -13.0 | -11.8 |
| CN(C)c1ncccc1C=O + C ⇌ C=O + Cc1cccnc1N(C)C | 11.8 | 10.5 |
| CN(C)c1ncccc1Cl + ClCl ⇌ CN(C)c1ncc(Cl)cc1Cl + Cl | -27.8 | -27.4 |
| CN(C)c1ncccc1Cl + ClCl ⇌ CN(CCl)c1ncccc1Cl + Cl | -32.5 | -31.9 |
| CN(C)c1ncccc1Cl + O[N+](=O)[O-] ⇌ CN(C)c1nccc([N+](=O)[O-])c1Cl + O | -22.4 | -21.4 |
| CN(C)c1ncccc1Cl + O[N+](=O)[O-] ⇌ CN(C)c1nc([N+](=O)[O-])ccc1Cl + O | -29.2 | -28.0 |
| CN(C)c1ncccc1Cl + ClCl ⇌ CN(C)c1nc(Cl)ccc1Cl + Cl | -30.7 | -30.2 |
| CN(C)c1ncccc1O + O[N+](=O)[O-] ⇌ CN(C)c1nccc([N+](=O)[O-])c1O + O | -29.0 | -27.3 |
| CN(C)c1ncccc1O + ClCl ⇌ CN(C)c1nc(Cl)ccc1O + Cl | -30.4 | -29.8 |
| CN(C)c1ncccc1O + ClCl ⇌ CN(CCl)c1ncccc1O + Cl | -29.8 | -29.4 |
| CN(C)c1ncccc1O + ClCl ⇌ CN(C)c1ncc(Cl)cc1O + Cl | -28.4 | -28.0 |
| CN(C)c1ncccc1O + O[N+](=O)[O-] ⇌ CN(C)c1nc([N+](=O)[O-])ccc1O + O | -30.2 | -28.8 |